Distorted molecules: calculated positions (Å), displacements from the relaxed shape (Å), forces (eV/Å, ±0.009) and work on the way back, half of force times distance (eV); atoms in the order of the SMILES, hydrogens last

# CP(C)C/N=C\c1ccccc1

atom x y z dx dy dz Fx Fy Fz work
C1 1.038 3.586 0.024 -0.086 0.040 -0.071 2.806 -1.937 1.233 0.203
P2 -0.180 2.277 0.344 -0.003 0.006 0.043 0.062 -0.674 -2.626 0.059
C3 -0.697 2.647 1.956 0.029 -0.015 -0.053 -1.674 1.400 3.098 0.117
C4 0.910 0.806 0.704 0.007 -0.014 -0.011 1.230 1.343 1.971 0.016
N5 1.749 0.467 -0.432 0.045 0.019 0.000 -1.572 -1.772 -0.198 0.052
C6 1.391 -0.603 -1.105 -0.017 -0.027 0.028 2.850 2.284 -0.507 0.062
C7 0.314 -1.565 -0.970 0.023 -0.024 0.009 -1.818 1.719 0.035 0.041
C8 0.612 -2.858 -1.121 0.033 0.044 -0.018 -0.406 -4.635 -0.320 0.106
C9 -0.409 -3.885 -0.978 0.015 -0.031 -0.006 0.370 1.995 0.023 0.028
C10 -1.694 -3.403 -0.792 0.041 0.049 -0.050 -2.598 -1.797 1.090 0.125
C11 -2.110 -2.046 -0.650 -0.073 0.051 -0.001 6.544 -2.416 -1.619 0.300
C12 -1.049 -1.170 -0.796 -0.018 -0.025 -0.032 -0.319 2.336 1.309 0.047
H13 1.774 3.300 -0.763 0.067 -0.021 0.033 -1.143 0.490 -0.088 0.045
H14 0.606 4.539 -0.020 -0.052 0.017 0.012 -0.586 1.269 -0.619 -0.022
H15 1.752 3.599 0.892 -0.041 0.021 -0.065 -0.675 0.149 -0.224 -0.023
H16 -1.334 3.606 2.052 -0.047 0.011 0.049 0.818 -1.518 -0.528 0.041
H17 0.115 2.816 2.688 -0.003 0.054 -0.007 -0.140 -0.320 -0.275 0.007
H18 -1.340 1.803 2.312 0.047 -0.073 -0.060 0.469 0.697 -0.104 0.011
H19 1.605 1.154 1.580 0.013 0.026 0.074 -0.942 -0.598 -1.480 0.069
H20 0.285 0.007 1.130 0.020 -0.009 0.033 0.092 0.032 -0.357 0.005
H21 2.160 -0.776 -1.909 0.064 0.027 0.036 -1.037 -0.323 0.574 0.027
H22 1.595 -3.245 -1.377 -0.004 -0.032 -0.083 0.130 0.538 0.231 0.018
H23 -0.213 -4.968 -0.953 -0.028 -0.064 0.101 0.060 0.815 -0.248 0.039
H24 -2.523 -4.163 -0.601 -0.004 0.026 0.045 1.207 0.864 -0.460 0.002
H25 -3.056 -1.827 -0.478 0.002 -0.048 0.014 -3.984 1.249 0.705 0.029
H26 -1.240 -0.075 -0.597 0.034 0.016 0.119 0.255 -1.190 -0.615 0.042

Sum of the work: 1.446 eV. Energy above the relaxed shape: 1.428 eV

# C[S@](=O)CC(=O)/C=C(\O)C#N

atom x y z dx dy dz Fx Fy Fz work
C1 -0.414 -2.125 -1.253 0.000 0.000 0.000 0.054 -0.007 0.152 0.000
S2 -1.879 -1.125 -0.974 0.000 0.000 0.000 0.195 0.900 -0.386 0.000
O3 -1.740 0.088 -1.809 0.000 0.000 0.000 -0.216 -0.114 -0.823 0.000
C4 -1.486 -0.467 0.628 0.026 0.176 -0.126 -0.621 -7.293 3.441 0.867
C5 -0.129 -0.090 0.924 0.000 0.000 0.000 1.535 1.980 -0.708 0.000
O6 0.727 -0.757 1.518 0.000 0.000 0.000 -0.640 -0.300 -0.024 0.000
C7 0.173 1.202 0.343 0.000 0.000 0.000 0.643 0.263 0.143 0.000
C8 1.425 1.711 0.471 0.000 0.000 0.000 0.053 0.130 -0.042 0.000
O9 2.425 1.124 1.111 0.000 0.000 0.000 -0.035 -0.027 -0.001 0.000
C10 1.763 2.987 -0.108 0.000 0.000 0.000 0.039 0.023 -0.006 0.000
N11 2.011 4.015 -0.577 0.000 0.000 0.000 -0.004 -0.007 0.004 0.000
H12 0.472 -1.495 -1.202 0.000 0.000 0.000 -0.021 -0.006 -0.017 0.000
H13 -0.369 -2.923 -0.515 0.000 0.000 0.000 0.014 -0.015 0.000 0.000
H14 -0.519 -2.538 -2.253 0.000 0.000 0.000 -0.051 0.018 -0.001 0.000
H15 -2.274 0.102 0.980 0.000 0.000 0.000 -1.279 1.774 0.225 0.000
H16 -1.641 -1.526 1.376 0.000 0.000 0.000 0.305 2.650 -1.961 0.000
H17 -0.574 1.732 -0.225 0.000 0.000 0.000 0.017 -0.009 0.010 0.000
H18 2.058 0.264 1.437 0.000 0.000 0.000 0.013 0.039 -0.003 0.000

Sum of the work: 0.867 eV. Energy above the relaxed shape: 1.009 eV

# O=C(O)C/C=C\O

atom x y z dx dy dz Fx Fy Fz work
O1 -0.633 -0.763 -1.563 -0.005 -0.007 0.011 -1.455 0.944 -1.945 0.010
C2 -0.008 -1.140 -0.638 -0.035 0.025 0.001 2.095 -1.430 2.238 0.053
O3 -0.047 -2.442 -0.218 -0.019 -0.003 0.018 0.009 0.858 -0.262 0.004
C4 0.953 -0.277 0.193 0.003 0.031 0.015 -1.863 -1.429 -0.884 0.032
C5 0.143 0.652 1.000 -0.036 -0.025 -0.025 -0.198 1.363 0.792 0.023
C6 -0.601 1.673 0.512 0.001 0.026 -0.022 0.415 -1.212 2.526 0.043
O7 -0.897 1.868 -0.745 -0.006 -0.009 0.018 -0.343 0.073 -2.250 0.020
H8 -0.650 -2.885 -0.829 0.020 -0.002 -0.024 -0.088 -0.109 0.052 0.001
H9 1.538 -0.949 0.757 -0.037 -0.012 -0.047 0.625 -0.499 0.889 0.029
H10 1.579 0.200 -0.505 -0.011 -0.024 0.025 0.798 0.845 -0.913 0.026
H11 0.240 0.600 2.075 -0.048 -0.020 -0.021 -0.012 0.029 -0.025 0.000
H12 -1.054 2.350 1.262 0.014 -0.018 0.072 0.162 -0.224 -0.955 0.031
H13 -0.723 1.058 -1.296 -0.003 -0.015 -0.015 -0.144 0.790 0.739 0.011

Sum of the work: 0.284 eV. Energy above the relaxed shape: 0.278 eV

# CP(C)CC(=C=O)C1CC1

atom x y z dx dy dz Fx Fy Fz work
C1 2.588 -0.152 -0.766 0.000 0.000 0.000 -0.011 0.002 -0.022 0.000
P2 1.508 -0.816 0.561 0.000 0.000 0.000 0.013 0.008 0.012 0.000
C3 2.512 -0.349 2.027 0.000 0.000 0.000 -0.002 -0.011 -0.020 0.000
C4 0.278 0.570 0.630 0.000 0.000 0.000 0.014 0.015 -0.003 0.000
C5 -0.695 0.513 -0.519 0.000 0.000 0.000 -0.010 0.051 -0.013 0.000
C6 -0.650 1.411 -1.480 0.000 0.000 0.000 0.009 0.056 -0.030 0.000
O7 -0.631 2.219 -2.322 0.000 0.000 0.000 -0.001 -0.037 0.029 0.000
C8 -1.698 -0.584 -0.606 0.000 0.000 0.000 -1.436 3.403 0.469 0.000
C9 -2.934 -0.503 0.252 0.000 0.000 0.000 -0.011 0.066 -0.022 0.000
C10 -3.037 -0.337 -1.238 0.000 0.000 0.000 -0.028 0.035 0.011 0.000
H11 2.047 -0.160 -1.712 0.000 0.000 0.000 0.005 0.003 0.018 0.000
H12 3.464 -0.790 -0.875 0.000 0.000 0.000 0.010 -0.003 -0.001 0.000
H13 2.915 0.868 -0.552 0.000 0.000 0.000 -0.006 -0.006 0.002 0.000
H14 1.939 -0.534 2.935 0.000 0.000 0.000 -0.006 -0.001 0.015 0.000
H15 2.807 0.701 2.000 0.000 0.000 0.000 0.001 0.005 -0.002 0.000
H16 3.408 -0.967 2.065 0.000 0.000 0.000 0.001 0.001 0.000 0.000
H17 -0.278 0.478 1.567 0.000 0.000 0.000 -0.005 -0.004 0.009 0.000
H18 0.809 1.525 0.653 0.000 0.000 0.000 -0.006 -0.009 0.002 0.000
H19 -1.315 -1.495 -0.726 -0.032 0.080 0.011 1.473 -3.534 -0.470 0.168
H20 -3.304 -1.417 0.688 0.000 0.000 0.000 -0.004 -0.024 0.010 0.000
H21 -3.052 0.384 0.857 0.000 0.000 0.000 -0.003 -0.005 -0.004 0.000
H22 -3.240 0.654 -1.618 0.000 0.000 0.000 0.001 -0.003 0.007 0.000
H23 -3.474 -1.141 -1.811 0.000 0.000 0.000 0.003 -0.006 -0.002 0.000

Sum of the work: 0.168 eV. Energy above the relaxed shape: 0.154 eV

# N#C[C@](N)(CO)CCl

atom x y z dx dy dz Fx Fy Fz work
N1 2.917 -0.466 0.689 0.128 -0.081 -0.019 -10.683 1.193 -2.230 0.711
C2 1.630 -0.305 0.406 -0.064 -0.070 0.040 13.985 -1.541 2.513 0.343
C3 0.343 0.120 0.011 0.055 0.111 0.031 2.010 -7.334 -6.627 0.454
N4 0.175 1.182 -0.740 0.059 -0.033 0.078 -0.911 3.638 -6.663 0.347
C5 -0.346 0.205 1.101 0.188 0.006 -0.169 -9.789 -0.077 14.612 2.155
O6 -2.050 0.437 0.894 -0.172 -0.023 -0.071 4.625 2.089 -1.520 0.368
C7 -0.274 -1.228 -0.726 -0.014 -0.034 0.052 1.426 1.384 -1.597 0.075
Cl8 0.551 -1.488 -2.376 -0.010 -0.064 -0.036 -0.525 0.194 1.323 0.027
H9 0.356 1.132 -1.795 -0.097 0.071 -0.035 -0.203 -0.463 2.248 0.046
H10 0.636 1.969 -0.419 -0.017 -0.009 0.006 0.987 1.857 0.839 0.014
H11 -0.578 -0.806 1.830 -0.079 -0.100 -0.045 1.440 2.685 -2.247 0.141
H12 -0.009 1.062 1.906 0.072 0.050 0.061 -0.887 -1.885 -2.184 0.146
H13 -1.866 1.260 0.307 0.003 0.113 0.019 -1.109 -1.824 1.180 0.094
H14 -0.177 -2.127 -0.160 -0.061 -0.026 0.039 0.543 -0.345 0.495 0.002
H15 -1.294 -1.068 -0.953 0.022 -0.029 0.023 -0.909 0.429 -0.140 0.018

Sum of the work: 4.941 eV. Energy above the relaxed shape: 5.110 eV

# C[C@H](C(=O)O)S(C)(=O)=O

atom x y z dx dy dz Fx Fy Fz work
C1 -1.161 0.528 1.156 -0.021 -0.004 -0.038 0.883 1.064 2.840 0.065
C2 -0.842 0.076 -0.197 -0.017 -0.005 0.028 0.077 0.025 -2.001 0.029
C3 -0.673 -1.421 -0.305 -0.018 -0.004 0.018 0.470 -0.073 -0.264 0.006
O4 0.080 -2.066 0.378 0.005 -0.005 -0.008 -0.056 0.015 0.247 0.001
O5 -1.405 -1.949 -1.286 0.016 0.001 -0.004 -0.280 -0.400 -0.151 0.002
S6 0.637 0.898 -0.884 -0.008 0.015 0.002 0.978 -1.652 0.597 0.016
C7 1.948 0.541 0.289 0.022 0.005 0.013 -0.969 -1.699 -1.643 0.026
O8 0.979 0.230 -2.104 0.017 0.006 0.014 -0.275 0.061 -0.106 0.003
O9 0.396 2.292 -0.853 0.014 0.001 0.009 -0.393 1.098 -0.040 0.002
H10 -2.148 0.187 1.486 -0.014 -0.005 0.011 0.163 0.182 -0.167 0.003
H11 -0.410 0.091 1.890 0.016 -0.018 -0.007 -0.922 0.479 -0.807 0.009
H12 -1.084 1.654 1.254 0.030 0.036 0.004 -0.283 -1.297 -0.222 0.028
H13 -1.583 0.422 -0.932 0.006 0.013 -0.002 0.065 -0.204 0.165 0.001
H14 -1.226 -2.908 -1.313 0.008 -0.011 -0.017 0.015 0.516 0.077 0.003
H15 2.810 0.955 -0.158 -0.013 -0.004 0.013 0.988 0.419 -0.541 0.011
H16 2.037 -0.554 0.395 0.019 -0.016 -0.004 -0.078 0.639 0.068 0.006
H17 1.722 1.041 1.163 0.018 0.009 -0.053 -0.384 0.827 1.950 0.051

Sum of the work: 0.263 eV. Energy above the relaxed shape: 0.259 eV